Relaxed molecules: calculated positions (Å); atoms in the order of the SMILES, hydrogens last

30
C14H14O2
C -0.587 5.270 -2.411
C -0.769 4.653 -1.103
C -0.924 4.156 -0.013
C -1.117 3.573 1.308
O -1.349 4.279 2.272
C -1.024 2.107 1.430
C -0.760 1.312 0.389
C -0.641 -0.172 0.460
O -0.936 -0.596 1.773
C 0.765 -0.617 0.027
C 0.891 -2.114 0.046
C 1.396 -2.774 1.166
C 1.449 -4.166 1.208
C 0.995 -4.913 0.128
C 0.490 -4.264 -0.996
C 0.438 -2.876 -1.033
H -1.547 5.376 -2.913
H 0.060 4.662 -3.039
H -0.144 6.259 -2.312
H -1.185 1.706 2.420
H -0.608 1.753 -0.591
H -1.363 -0.605 -0.246
H -0.801 -1.548 1.811
H 0.956 -0.236 -0.979
H 1.488 -0.161 0.704
H 1.758 -2.194 2.005
H 1.846 -4.661 2.081
H 1.036 -5.992 0.157
H 0.141 -4.839 -1.842
H 0.048 -2.376 -1.911

Bonds of each atom but hydrogen, with their lengths:
C1: C2 1.458, H17 1.089, H18 1.088, H19 1.088
C2: C1 1.458, C3 1.208
C3: C2 1.208, C4 1.457
C4: C3 1.457, O5 1.217, C6 1.474
O5: C4 1.217
C6: C4 1.474, C7 1.336, H20 1.080
C7: C6 1.336, C8 1.490, H21 1.085
C8: C7 1.490, O9 1.411, C10 1.537, H22 1.099
O9: C8 1.411, H23 0.962
C10: C8 1.537, C11 1.502, H24 1.093, H25 1.090
C11: C10 1.502, C12 1.395, C16 1.396
C12: C11 1.395, C13 1.394, H26 1.082
C13: C12 1.394, C14 1.389, H27 1.079
C14: C13 1.389, C15 1.393, H28 1.080
C15: C14 1.393, C16 1.389, H29 1.081
C16: C11 1.396, C15 1.389, H30 1.083

Double bonds: C4=O5, C6=C7
Triple bond: C2#C3
Aromatic bonds: C11:C12, C11:C16, C12:C13, C13:C14, C14:C15, C15:C16

C8 [C@H]: H22, O9, C10 anticlockwise seen from C7
C6=C7 E: C4 and C8 on opposite sides

SMILES: CC#CC(=O)/C=C/[C@H](O)Cc1ccccc1


22
C8H12O2
C 1.338 -3.203 3.104
C 1.403 -2.495 2.131
C 1.456 -1.612 0.968
C 0.541 -0.406 1.135
C 0.574 0.525 -0.050
O 1.325 0.334 -0.988
C -0.393 1.681 -0.053
C -1.669 1.342 -0.841
C -1.382 0.795 -2.235
O -0.462 1.593 -2.953
H 1.291 -3.837 3.954
H 2.479 -1.274 0.806
H 1.173 -2.165 0.072
H -0.494 -0.718 1.298
H 0.815 0.169 2.024
H -0.657 1.960 0.968
H 0.101 2.526 -0.528
H -2.259 2.254 -0.922
H -2.272 0.612 -0.295
H -2.304 0.780 -2.814
H -1.020 -0.234 -2.169
H 0.413 1.374 -2.612

Bonds of each atom but hydrogen, with their lengths:
C1: C2 1.205, H11 1.061
C2: C1 1.205, C3 1.461
C3: C2 1.461, C4 1.523, H12 1.090, H13 1.090
C4: C3 1.523, C5 1.507, H14 1.093, H15 1.094
C5: C4 1.507, O6 1.217, C7 1.507
O6: C5 1.217
C7: C5 1.507, C8 1.538, H16 1.091, H17 1.088
C8: C7 1.538, C9 1.525, H18 1.089, H19 1.093
C9: C8 1.525, O10 1.414, H20 1.089, H21 1.093
O10: C9 1.414, H22 0.964

Double bond: C5=O6
Triple bond: C1#C2

SMILES: C#CCCC(=O)CCCO


24
C8H11NO4
C 1.715 2.009 -2.678
C 1.492 1.567 -1.257
O 1.795 2.261 -0.311
C 0.872 0.199 -1.073
C 0.542 -0.110 0.372
C -0.630 0.659 0.982
C -1.141 -0.258 2.103
C -0.997 -1.673 1.551
N -2.212 -2.024 0.755
O -3.062 -2.713 1.288
O -2.285 -1.552 -0.374
C 0.189 -1.573 0.570
O 0.734 -2.523 0.076
H 0.751 2.143 -3.171
H 2.256 1.243 -3.233
H 2.266 2.943 -2.693
H -0.025 0.124 -1.694
H 1.572 -0.544 -1.464
H 1.435 0.070 0.981
H -0.330 1.635 1.352
H -1.409 0.798 0.232
H -2.157 -0.039 2.423
H -0.492 -0.180 2.976
H -0.879 -2.460 2.287

Bonds of each atom but hydrogen, with their lengths:
C1: C2 1.505, H14 1.091, H15 1.090, H16 1.085
C2: C1 1.505, O3 1.212, C4 1.513
O3: C2 1.212
C4: C2 1.513, C5 1.514, H17 1.094, H18 1.093
C5: C4 1.514, C6 1.529, C12 1.518, H19 1.096
C6: C5 1.529, C7 1.536, H20 1.086, H21 1.090
C7: C6 1.536, C8 1.526, H22 1.087, H23 1.091
C8: C7 1.526, N9 1.494, C12 1.542, H24 1.084
N9: C8 1.494, O10 1.217, O11 1.226
O10: N9 1.217
O11: N9 1.226
C12: C5 1.518, C8 1.542, O13 1.201
O13: C12 1.201

Double bonds: C2=O3, N9=O10, C12=O13

C8 [C@@H]: H24, N9, C12 clockwise seen from C7

SMILES: CC(=O)C[C@H]1CC[C@@H]([N+](=O)[O-])C1=O